## Bonds broken and formed, computed (isolated molecules, 298.15 K, bond dissociation enthalpies in kcal/mol, from a machine-learned potential, ±0.4 kcal/mol)

C1CCC1 (cyclobutane) + ClCl (chlorine) → Cl (hydrogen chloride) + ClC1CCC1 (chlorocyclobutane)
Broken: H-C in C1CCC1 (cyclobutane) 99.8, Cl-Cl in ClCl (chlorine) 57.8
Formed: H-Cl in Cl (hydrogen chloride) 103.0, C-Cl in ClC1CCC1 (chlorocyclobutane) 87.2
ΔH = 157.6 - 190.2 = -32.6 kcal/mol